Computed electron affinities of radicals (isolated molecules, 298.15 K, ±0.5 kcal/mol)

| radical | anion | electron affinity (kcal/mol) |
| --- | --- | --- |
| [CH2]C(=O)c1nc(C)co1 | [CH2-]C(=O)c1nc(C)co1 | 49.6 |